Bond dissociation enthalpies, computed (isolated molecules, 298.15 K, some bonds left out, ±0.4 kcal/mol):

**CC(=O)CCC(=O)c1ccc(C#N)cc1**

| bond | radicals formed | bond dissociation enthalpy (kcal/mol) |
| --- | --- | --- |
| C-C | [CH3] + N#Cc1ccc(C(=O)CC[C]=O)cc1 | 86.4 |
| C-C | C[C]=O + [CH2]CC(=O)c1ccc(C#N)cc1 | 85.7 |
| C-C | [CH2]C(C)=O + [CH2]C(=O)c1ccc(C#N)cc1 | 80.7 |
| C-C | [CH2]CC(C)=O + N#Cc1ccc([C]=O)cc1 | 87.0 |
| C-C | CC(=O)CC[C]=O + N#Cc1cc[c]cc1 | 98.8 |
| C-C | CC(=O)CCC(=O)c1cc[c]cc1 + [C]#N | 132.9 |
| C-H | [CH2]C(=O)CCC(=O)c1ccc(C#N)cc1 + [H] | 96.8 |
| C-H | CC(=O)[CH]CC(=O)c1ccc(C#N)cc1 + [H] | 93.1 |
| C-H | CC(=O)C[CH]C(=O)c1ccc(C#N)cc1 + [H] | 93.2 |
| C-H | CC(=O)CCC(=O)c1[c]cc(C#N)cc1 + [H] | 112.5 |
| C-H | CC(=O)CCC(=O)c1c[c]c(C#N)cc1 + [H] | 114.5 |

**CC(=O)CCC(=O)c1ccccc1**

| bond | radicals formed | bond dissociation enthalpy (kcal/mol) |
| --- | --- | --- |
| C-C | [CH3] + O=[C]CCC(=O)c1ccccc1 | 86.0 |
| C-C | C[C]=O + [CH2]CC(=O)c1ccccc1 | 85.6 |
| C-C | [CH2]C(C)=O + [CH2]C(=O)c1ccccc1 | 80.8 |
| C-C | [CH2]CC(C)=O + O=[C]c1ccccc1 | 86.1 |
| C-C | CC(=O)CC[C]=O + [c]1ccccc1 | 99.2 |
| C-H | [CH2]C(=O)CCC(=O)c1ccccc1 + [H] | 96.9 |
| C-H | CC(=O)[CH]CC(=O)c1ccccc1 + [H] | 93.0 |
| C-H | CC(=O)C[CH]C(=O)c1ccccc1 + [H] | 93.5 |
| C-H | CC(=O)CCC(=O)c1[c]cccc1 + [H] | 111.9 |
| C-H | CC(=O)CCC(=O)c1c[c]ccc1 + [H] | 112.8 |
| C-H | CC(=O)CCC(=O)c1cc[c]cc1 + [H] | 112.8 |

**CC(=O)CCl**

| bond | radicals formed | bond dissociation enthalpy (kcal/mol) |
| --- | --- | --- |
| C-C | [CH3] + O=[C]CCl | 84.8 |
| C-C | C[C]=O + [CH2]Cl | 79.6 |
| C-Cl | [CH2]C(C)=O + [Cl] | 76.2 |
| C-H | [CH2]C(=O)CCl + [H] | 95.9 |
| C-H | CC(=O)[CH]Cl + [H] | 89.3 |

**CC(=O)CF**

| bond | radicals formed | bond dissociation enthalpy (kcal/mol) |
| --- | --- | --- |
| C-C | [CH3] + O=[C]CF | 86.4 |
| C-C | C[C]=O + [CH2]F | 83.2 |
| C-F | [CH2]C(C)=O + [F] | 104.7 |
| C-H | [CH2]C(=O)CF + [H] | 95.8 |
| C-H | CC(=O)[CH]F + [H] | 91.0 |

**CC(=O)CN**

| bond | radicals formed | bond dissociation enthalpy (kcal/mol) |
| --- | --- | --- |
| C-C | [CH3] + NC[C]=O | 84.2 |
| C-C | C[C]=O + [CH2]N | 77.0 |
| C-N | [CH2]C(C)=O + [NH2] | 80.7 |
| C-H | [CH2]C(=O)CN + [H] | 96.5 |
| N-H | CC(=O)C[NH] + [H] | 100.3 |

**CC(=O)Cc1ccc(C#N)cc1**

| bond | radicals formed | bond dissociation enthalpy (kcal/mol) |
| --- | --- | --- |
| C-C | [CH3] + N#Cc1ccc(C[C]=O)cc1 | 85.1 |
| C-C | C[C]=O + [CH2]c1ccc(C#N)cc1 | 70.0 |
| C-C | [CH2]C(C)=O + N#Cc1cc[c]cc1 | 97.2 |
| C-C | CC(=O)Cc1cc[c]cc1 + [C]#N | 133.8 |
| C-H | [CH2]C(=O)Cc1ccc(C#N)cc1 + [H] | 96.4 |
| C-H | CC(=O)Cc1[c]cc(C#N)cc1 + [H] | 113.5 |
| C-H | CC(=O)Cc1c[c]c(C#N)cc1 + [H] | 114.5 |

**CC(=O)Cl**

| bond | radicals formed | bond dissociation enthalpy (kcal/mol) |
| --- | --- | --- |
| C-C | [CH3] + O=[C]Cl | 87.7 |
| C-Cl | C[C]=O + [Cl] | 84.2 |
| C-H | [CH2]C(=O)Cl + [H] | 97.9 |

**CC(=O)F**

| bond | radicals formed | bond dissociation enthalpy (kcal/mol) |
| --- | --- | --- |
| C-C | [CH3] + O=[C]F | 97.6 |
| C-F | C[C]=O + [F] | 121.7 |
| C-H | [CH2]C(=O)F + [H] | 98.7 |